Condensation of the acid with methylamine with CN by substituent, computed (isolated molecules, 298.15 K, machine-learned potential, ±0.8 kcal/mol):

substituent	molecule	product	reaction enthalpy (kcal/mol)
ethyl	CCNC(C(=O)O)c1ccc(C#N)cc1	CCNC(C(=O)NC)c1ccc(C#N)cc1 + O	-10.2
bromo	N#Cc1ccc(C(NBr)C(=O)O)cc1	CNC(=O)C(NBr)c1ccc(C#N)cc1 + O	-10.0
H	N#Cc1ccc(C(N)C(=O)O)cc1	CNC(=O)C(N)c1ccc(C#N)cc1 + O	-9.7
cyano	N#CNC(C(=O)O)c1ccc(C#N)cc1	CNC(=O)C(NC#N)c1ccc(C#N)cc1 + O	-9.6
cyanomethyl	N#CCNC(C(=O)O)c1ccc(C#N)cc1	CNC(=O)C(NCC#N)c1ccc(C#N)cc1 + O	-9.2
propargyl	C#CCNC(C(=O)O)c1ccc(C#N)cc1	C#CCNC(C(=O)NC)c1ccc(C#N)cc1 + O	-9.2
acetamido	CC(=O)NNC(C(=O)O)c1ccc(C#N)cc1	CNC(=O)C(NNC(C)=O)c1ccc(C#N)cc1 + O	-8.7
methoxymethyl	COCNC(C(=O)O)c1ccc(C#N)cc1	CNC(=O)C(NCOC)c1ccc(C#N)cc1 + O	-7.9